**Enthalpies of homolysis (computed, isolated molecules, 298.15 K, from a machine-learned potential, ±0.5 kcal/mol)**

C=CCC[SiH2]CF

bond: radicals formed | enthalpy of homolysis (kcal/mol)
C-C: [CH2]C=C + [CH2][SiH2]CF | 72.0
C-H: C=C[CH]C[SiH2]CF + [H] | 82.8
C-Si: C=CCC[SiH2] + [CH2]F | 84.1
C-Si: [CH2]CC=C + FC[SiH2] | 87.8
Si-H: C=CCC[SiH]CF + [H] | 92.9
C-H: C=CCC[SiH2][CH]F + [H] | 94.7
C-C: [CH]=C + [CH2]C[SiH2]CF | 97.8
C-H: C=CC[CH][SiH2]CF + [H] | 97.8
C-F: [CH2][SiH2]CCC=C + [F] | 104.5
C-H: C=[C]CC[SiH2]CF + [H] | 107.8
C-H: [CH]=CCC[SiH2]CF + [H] | 111.3

C=CC1CC([N+](=O)[O-])CCC1=O

C-N: C=CC1C[CH]CCC1=O + O=[N+][O-] | 60.9
C-H: C=C[C]1CC([N+](=O)[O-])CCC1=O + [H] | 78.5
C-C: [CH]=C + O=C1[CH]CC([N+](=O)[O-])CC1 | 91.1
C-H: C=CC1CC([N+](=O)[O-])C[CH]C1=O + [H] | 92.3
C-H: C=CC1C[C]([N+](=O)[O-])CCC1=O + [H] | 94.8
C-H: C=CC1CC([N+](=O)[O-])[CH]CC1=O + [H] | 98.2
C-H: C=CC1[CH]C([N+](=O)[O-])CCC1=O + [H] | 98.8
C-H: C=[C]C1CC([N+](=O)[O-])CCC1=O + [H] | 109.0
C-H: [CH]=CC1CC([N+](=O)[O-])CCC1=O + [H] | 111.1

COC(=O)C(N)C(=O)NCCO

C-C: COC(=O)[CH]N + O=[C]NCCO | 70.3
C-H: COC(=O)[C](N)C(=O)NCCO + [H] | 73.1
C-N: COC(=O)[CH]C(=O)NCCO + [NH2] | 78.8
C-C: CO[C]=O + N[CH]C(=O)NCCO | 79.9
C-C: [CH2]NC(=O)C(N)C(=O)OC + [CH2]O | 82.1
C-O: [CH3] + NC(C([O])=O)C(=O)NCCO | 89.0
C-H: COC(=O)C(N)C(=O)NC[CH]O + [H] | 92.9
C-H: COC(=O)C(N)C(=O)N[CH]CO + [H] | 93.5
C-O: [CH2]CNC(=O)C(N)C(=O)OC + [OH] | 96.9
C-N: COC(=O)C(N)[C]=O + [NH]CCO | 100.0
C-H: [CH2]OC(=O)C(N)C(=O)NCCO + [H] | 100.1
C-O: C[O] + NC([C]=O)C(=O)NCCO | 101.6
C-N: COC(=O)C(N)C([NH])=O + [CH2]CO | 101.7
N-H: COC(=O)C([NH])C(=O)NCCO + [H] | 102.5
O-H: COC(=O)C(N)C(=O)NCC[O] + [H] | 106.3
N-H: COC(=O)C(N)C(=O)[N]CCO + [H] | 111.4

C1=CC=CC(c2ccccc2)C=C1

C-H: C1=CC=C[C](c2ccccc2)C=C1 + [H] | 67.5
C-C: [CH]1C=CC=CC=C1 + [c]1ccccc1 | 72.6
C-H: [C]1=CC(c2ccccc2)C=CC=C1 + [H] | 104.8
C-H: [C]1=CC=CC=CC1c1ccccc1 + [H] | 107.3
C-H: [C]1=CC=CC(c2ccccc2)C=C1 + [H] | 109.0
C-H: [c]1ccccc1C1C=CC=CC=C1 + [H] | 111.5
C-H: [c]1cccc(C2C=CC=CC=C2)c1 + [H] | 112.3
C-H: [c]1ccc(C2C=CC=CC=C2)cc1 + [H] | 112.7